**Torsional profiles, computed (gas phase, the rest relaxed at each angle, atoms numbered as in the SMILES, hydrogens last, machine-learned potential, ±0.1 kcal/mol)**

**CO/C=C/P(C)C**

C1-O2-C3-C4 angle (degrees)	torsional energy (kcal/mol)
-165	2.3
-150	2.7
-135	3.5
-120	4.6
-105	5.7
-90	6.6
-75	6.8
-60	6.0
-45	4.2
-30	2.1
-15	0.6
0	0.0
15	0.6
30	2.1
45	4.2
60	6.0
75	6.8
90	6.6
105	5.7
120	4.6
135	3.5
150	2.7
165	2.3
180	2.2

**CS(=O)(=O)[C@@H]1C(=O)OC[C@@H]1c1cccs1**

C1-S2-C5-C6 angle (degrees)	torsional energy (kcal/mol)
-165	2.4
-150	4.1
-135	6.1
-120	6.8
-105	6.1
-90	3.9
-75	1.3
-60	0.0
-45	0.6
-30	2.6
-15	4.8
0	6.1
15	6.9
30	7.1
45	6.6
60	6.2
75	6.9
90	8.2
105	9.3
120	9.4
135	8.5
150	6.9
165	4.8
180	2.8

**C[C@@H](F)C(F)(F)F**

C1-C2-C4-F5 angle (degrees)	torsional energy (kcal/mol)
-165	0.4
-150	1.8
-135	3.4
-120	4.3
-105	3.8
-90	2.3
-75	0.8
-60	0.0
-45	0.4
-30	1.7
-15	3.3
0	4.2
15	3.8
30	2.3
45	0.8
60	0.0
75	0.4
90	1.8
105	3.4
120	4.3
135	3.7
150	2.2
165	0.7
180	0.0

**Nc1ccc(CBr)cc1**

C4-C5-C6-Br7 angle (degrees)	torsional energy (kcal/mol)
-165	2.3
-150	1.7
-135	1.1
-120	0.5
-105	0.2
-90	0.0
-75	0.1
-60	0.6
-45	1.2
-30	1.8
-15	2.3
0	2.5
15	2.3
30	1.8
45	1.2
60	0.6
75	0.1
90	0.0
105	0.2
120	0.5
135	1.1
150	1.7
165	2.3
180	2.5